## Deprotonation enthalpies, computed (isolated molecules, 298.15 K, ±2 kJ/mol)

### CC(=O)NCN(C)C=O

| ion formed | atom | deprotonation enthalpy (kJ/mol) |
| --- | --- | --- |
| CC(=O)[N-]CN(C)C=O | N | 1464 |
| [CH2-]C(=O)NCN(C)C=O | C | 1542 |

### COCSCC(C)=O

| ion formed | atom | deprotonation enthalpy (kJ/mol) |
| --- | --- | --- |
| COCS[CH-]C(C)=O | C | 1485 |
| [CH2-]C(=O)CSCOC | C | 1505 |